## Calculated bond lengths and angles (isolated molecules, atoms numbered as in the SMILES, hydrogens last)

### N#Cc1ccc(N(C(=O)O)[N+](=O)[O-])cc1

bond,length (Å)
N1#C2,1.158
C2-C3,1.435
C3:C4,1.396
C4:C5,1.386
C5:C6,1.387
C6-N7,1.435
N7-C8,1.441
C8=O9,1.192
C8-O10,1.313
N7-N11,1.392
N11=O12,1.206
N11-O13,1.231
C6:C14,1.387
C14:C15,1.386
C15:C3,1.396

angle,value (degrees)
N1-C2-C3,179.8
C2-C3-C4,119.6
C2-C3-C15,119.7
C4-C3-C15,120.7
C3-C4-C5,119.6
C4-C5-C6,119.2
C5-C6-N7,119.1
C5-C6-C14,121.7
N7-C6-C14,119.2
C6-N7-C8,118.4
C6-N7-N11,115.9
C8-N7-N11,125.7
N7-C8-O9,117.7
N7-C8-O10,116.9

### O/N=C/[C@H]1C[C@H]2CCO[C@@H]3CCSC[C@@]23C1

bond,length (Å)
O1-N2,1.406
N2=C3,1.273
C3-C4,1.495
C4-C5,1.555
C5-C6,1.517
C6-C7,1.512
C7-C8,1.552
C8-O9,1.434
O9-C10,1.414
C10-C11,1.511
C11-C12,1.530
C12-S13,1.818
S13-C14,1.821
C14-C15,1.535
C15-C16,1.534
C16-C4,1.573
C15-C6,1.537
C15-C10,1.535

angle,value (degrees)
O1-N2-C3,110.5
N2-C3-C4,121.7
C3-C4-C5,115.3
C3-C4-C16,111.4
C5-C4-C16,106.6
C4-C5-C6,100.4
C5-C6-C7,127.3
C5-C6-C15,103.0
C7-C6-C15,111.3
C6-C7-C8,105.2
C7-C8-O9,113.3
C8-O9-C10,109.3
O9-C10-C11,114.0
O9-C10-C15,110.8

### O/N=C/[C@H]1C[C@@H]2CCO[C@H]3CCSC[C@]23C1

bond,length (Å)
O1-N2,1.406
N2=C3,1.273
C3-C4,1.489
C4-C5,1.566
C5-C6,1.516
C6-C7,1.512
C7-C8,1.552
C8-O9,1.433
O9-C10,1.414
C10-C11,1.511
C11-C12,1.529
C12-S13,1.818
S13-C14,1.821
C14-C15,1.534
C15-C16,1.533
C16-C4,1.564
C15-C6,1.537
C15-C10,1.535

angle,value (degrees)
O1-N2-C3,110.5
N2-C3-C4,120.2
C3-C4-C5,111.7
C3-C4-C16,111.4
C5-C4-C16,106.1
C4-C5-C6,101.3
C5-C6-C7,127.2
C5-C6-C15,103.3
C7-C6-C15,111.4
C6-C7-C8,105.3
C7-C8-O9,113.2
C8-O9-C10,109.3
O9-C10-C11,114.1
O9-C10-C15,110.8

### O/N=C/[C@H]1C[C@@H]2CCO[C@@H]3CCSC[C@]23C1

bond,length (Å)
O1-N2,1.406
N2=C3,1.273
C3-C4,1.489
C4-C5,1.558
C5-C6,1.523
C6-C7,1.515
C7-C8,1.526
C8-O9,1.420
O9-C10,1.427
C10-C11,1.518
C11-C12,1.521
C12-S13,1.806
S13-C14,1.808
C14-C15,1.535
C15-C16,1.528
C16-C4,1.556
C15-C6,1.539
C15-C10,1.529

angle,value (degrees)
O1-N2-C3,110.6
N2-C3-C4,120.2
C3-C4-C5,112.0
C3-C4-C16,111.6
C5-C4-C16,105.6
C4-C5-C6,103.8
C5-C6-C7,121.1
C5-C6-C15,103.9
C7-C6-C15,112.3
C6-C7-C8,107.3
C7-C8-O9,112.7
C8-O9-C10,113.4
O9-C10-C11,106.9
O9-C10-C15,109.0

### O=C[C@H]1CCN(Br)C(=O)C1

bond,length (Å)
O1=C2,1.206
C2-C3,1.507
C3-C4,1.514
C4-C5,1.516
C5-N6,1.464
N6-Br7,1.852
N6-C8,1.376
C8=O9,1.211
C8-C10,1.519
C10-C3,1.528

angle,value (degrees)
O1-C2-C3,124.1
C2-C3-C4,113.1
C2-C3-C10,109.6
C4-C3-C10,109.4
C3-C4-C5,109.6
C4-C5-N6,110.9
C5-N6-Br7,113.9
C5-N6-C8,125.5
Br7-N6-C8,115.3
N6-C8-O9,123.2
N6-C8-C10,115.2
O9-C8-C10,121.4
C8-C10-C3,114.0

### CC(C)c1cccnc1CC(=O)O

bond,length (Å)
C1-C2,1.524
C2-C3,1.531
C2-C4,1.515
C4:C5,1.393
C5:C6,1.388
C6:C7,1.384
C7:N8,1.334
N8:C9,1.340
C9-C10,1.508
C10-C11,1.525
C11=O12,1.201
C11-O13,1.335
C9:C4,1.404

angle,value (degrees)
C1-C2-C3,110.0
C1-C2-C4,113.4
C3-C2-C4,110.1
C2-C4-C5,121.9
C2-C4-C9,121.5
C5-C4-C9,116.6
C4-C5-C6,120.6
C5-C6-C7,118.3
C6-C7-N8,122.3
C7-N8-C9,119.3
N8-C9-C10,114.0
N8-C9-C4,122.9
C10-C9-C4,123.2
C9-C10-C11,113.9